Spring of single atoms of C and F, C12F12, computed

Start (Å):
C 1.43 1.19 0.33
F 0.42 1.87 0.44
C -0.64 1.80 0.70
F -1.65 1.01 1.01
C -1.98 -0.21 1.29
F -1.28 -1.22 1.45
C -0.41 -1.85 1.75
F 0.81 -1.67 2.02
C 1.67 -0.73 2.20
F 1.96 0.26 2.57
C 1.30 1.38 2.78
F 0.12 1.87 3.05
C -1.01 1.64 3.30
F -1.81 0.74 3.62
C -1.82 -0.48 3.77
F -1.12 -1.48 4.16
C 0.01 -1.88 4.38
F 1.24 -1.43 4.56
C 1.77 -0.68 4.92
F 1.69 0.64 5.12
C 1.03 1.56 5.45
F -0.06 1.89 5.60
C -1.17 1.41 6.01
F -1.96 0.40 6.12

Relaxed: C4F2, C2F3, C2F2, CF2 and 3 CF
Energy released: 105.1 eV, ±2%

Heated to 2200 K, 1.5 ps at each temperature: C5F3, 2 C2F3, C2F2 and CF

Star of single atoms of N, N20

Start (Å):
N (-0.34, 3.10, 0.02); N (-0.68, 1.95, 0.05); N (-1.18, 0.76, -0.09); N (-1.53, -0.38, -0.02); N (-1.87, -1.56, -0.01); N (-2.31, -2.87, -0.05); N (-1.07, -2.46, -0.05); N (-0.13, -1.70, -0.05); N (0.80, -1.00, -0.03); N (1.84, -0.28, 0.05); N (2.94, 0.47, -0.11); N (3.85, 1.21, -0.03); N (1.76, 1.25, 0.02); N (0.66, 1.23, -0.09); N (-1.89, 1.32, 0.10); N (-3.04, 1.27, -0.05); N (-2.98, 0.40, -0.10); N (1.15, -2.43, -0.12); N (2.11, -3.24, -0.02); N (1.87, -1.44, -0.09)

Relaxed: N7, N3 and 5 N2
Energy released: 9909 kJ/mol, ±2%

Heated to 2200 K, 1.5 ps at each temperature: 2 N3 and 7 N2 (nitrogen)

Tree of single atoms of H and N, H8N4

Start (Å):
H (-0.04, -0.08, -0.00); H (-0.02, 0.87, -0.02); H (0.09, 1.72, -0.16); H (-0.02, 2.58, -0.01); H (-0.07, 3.58, 0.10); H (0.01, 4.36, 0.03); N (-1.97, 1.83, 0.10); N (-0.89, 1.59, -0.02); N (0.86, 1.55, 0.03); N (1.89, 1.83, 0.04); H (-1.24, 3.36, -0.00); H (1.26, 3.42, -0.01)

Relaxed: 4 H2 and 2 N2 (nitrogen)
Energy released: 660 kcal/mol, ±2%

Relaxed positions (Å):
H (0.39, -2.61, 0.33); H (0.36, -1.90, 0.12); H (0.47, 2.37, -0.37); H (0.47, 3.11, -0.31); H (-2.02, 4.22, 0.12); H (0.05, 6.45, -0.12); N (-3.00, 1.16, 0.05); N (-2.05, 0.63, -0.04); N (2.87, 0.51, 0.10); N (3.88, 0.93, 0.16); H (-2.28, 4.92, 0.18); H (0.69, 6.82, -0.14)